Geometry (computed, gas phase, Å, at the energy minimum):

26
C9H14O3
H -2.18 -1.23 0.88
H -0.96 1.95 2.52
H -1.40 1.75 -0.64
O 1.89 -1.10 0.46
C 0.07 0.79 -1.96
H -2.34 1.21 1.71
C -1.48 1.01 2.35
C 2.35 -0.35 -2.39
H 3.01 -1.41 -0.97
H 0.53 -1.32 -1.97
H -1.62 0.01 -0.86
H -0.44 0.69 -2.91
C -0.57 -0.04 1.73
C 0.05 0.49 0.43
H -1.66 -1.74 2.48
H -1.87 0.66 3.31
H 0.60 1.41 0.67
H 0.26 -0.23 2.41
C -1.31 -1.36 1.52
H -0.66 -2.12 1.08
C -0.87 0.80 -0.75
C 1.10 -0.43 -0.16
H 0.66 1.72 -2.01
C 1.01 -0.37 -1.68
O 3.30 -1.11 -1.85
O 2.53 0.29 -3.39

Structure: CC(C)[C@@H]1CC[C@@H](C(=O)O)C1=O

26
C9H14O3
O 3.33 -0.05 1.19
C 0.12 1.30 -1.79
O 1.75 -1.35 -0.66
H -0.84 -1.33 2.46
H -2.70 -0.71 -1.92
H -2.59 0.95 -1.33
H -0.24 -0.73 -2.33
C 2.21 0.14 1.90
H -0.31 2.10 -1.18
H 1.17 1.18 -1.51
C 0.88 -1.01 0.12
C -0.27 -0.44 2.16
C -2.13 0.21 -1.99
H -0.57 1.26 0.87
H -1.11 -1.54 -0.21
H -2.23 0.59 -3.01
C -0.66 0.00 -1.64
H -0.17 0.21 3.03
O 2.11 1.02 2.71
H 1.45 -1.82 2.01
C 1.09 -0.86 1.62
C -0.95 0.24 0.97
H 3.15 -0.70 0.49
H -2.03 0.30 1.09
C -0.53 -0.60 -0.24
H 0.09 1.63 -2.83

Structure: CC(C)[C@@H]1CC[C@H](C(=O)O)C1=O

42
C13H22ClF2NO3
H 1.89 2.00 -2.61
H 0.37 -2.08 -2.82
H 2.55 0.65 0.11
C 2.90 2.05 -2.21
C 3.48 0.72 -1.82
H 3.54 0.10 -2.72
H -1.72 0.83 -1.64
C -1.73 1.31 2.15
H 0.68 0.86 1.02
H 1.12 -2.60 -0.13
H -0.56 0.40 -2.91
Cl 0.05 -3.53 2.36
C -0.15 0.56 0.37
H -1.36 -2.46 -2.77
N -0.80 -1.04 -1.36
C 0.71 -1.76 0.43
H -3.38 3.16 3.02
H -2.19 -0.10 0.63
C -1.33 0.17 1.25
C -0.49 -2.23 -2.15
H -2.13 -0.41 -2.81
H -0.38 1.43 -0.24
C -1.32 0.01 -2.23
F 2.87 2.87 -1.12
H -1.26 -2.59 0.67
F 3.70 2.65 -3.13
H 3.12 -0.92 -0.49
C -3.43 2.18 3.49
H -0.19 -0.75 2.84
O 1.37 -0.22 -1.36
O -3.00 1.16 2.58
C 0.29 -0.62 -0.50
C 2.64 0.02 -0.78
C -0.97 -1.04 2.14
H -2.81 2.18 4.38
H -0.30 -3.09 -1.52
H 1.51 -1.40 1.09
C -0.46 -2.19 1.29
H -4.46 1.92 3.74
O -1.02 2.23 2.47
H 4.49 0.88 -1.45
H -1.84 -1.35 2.71

Structure: COC(=O)[C@@H]1C[C@H](Cl)C[C@@](OCCC(F)F)(N(C)C)C1

37
C8H21N3O2S2Si
H 3.09 -0.10 -1.50
H 1.21 0.84 1.86
H -0.35 1.95 -3.18
H -1.38 2.26 2.33
C -1.98 -0.75 -0.16
S 2.78 2.02 -0.38
H 0.50 0.34 -1.69
C 3.46 0.33 -0.57
C 0.27 2.27 -2.35
H -2.89 1.52 1.80
N -2.54 -2.82 -1.78
H -0.14 3.19 -1.95
H -0.69 -2.01 2.54
H 1.40 -1.28 -0.33
H 4.54 0.46 -0.65
C 1.01 1.56 -0.13
H 0.60 2.48 0.28
H 3.50 -0.20 1.38
H -2.13 -1.14 3.05
H -2.92 -1.09 0.29
H -2.31 -2.86 -2.76
H -2.79 -3.72 -1.41
Si -0.97 0.08 1.23
O -0.32 -1.72 -1.91
C 0.86 0.44 0.90
C 1.71 -0.81 0.61
S -1.29 -2.16 -0.93
C -1.09 -1.01 2.74
H 1.28 2.49 -2.72
H -2.19 -0.03 -0.95
H -1.84 2.31 0.62
C -1.85 1.70 1.52
H -0.54 -0.58 3.57
O -0.91 -3.09 0.09
N 3.14 -0.57 0.50
N 0.25 1.25 -1.32
H 1.54 -1.55 1.39

Structure: CN[C@@H]1SCNC[C@@H]1[Si](C)(C)CS(N)(=O)=O

37
C8H21N3O2S2Si
H -0.91 -0.78 2.60
H 3.41 0.73 -0.17
H -0.38 1.78 -1.56
H -1.86 0.44 3.44
H 2.41 1.68 0.93
H -0.31 -0.11 4.10
H -1.92 3.43 -0.62
H -0.07 2.40 0.84
C -0.61 0.45 0.14
H 1.11 -0.51 -2.44
C 2.41 1.13 -0.01
Si 1.15 -0.26 0.07
H -3.63 3.01 -0.46
N -2.41 1.54 -1.28
C -0.85 0.13 3.19
O 0.95 -3.61 -0.90
C 1.37 -1.16 -1.61
H 1.67 -0.96 2.36
C -2.62 2.63 -0.37
H 0.02 1.96 3.04
H 0.82 -2.26 1.49
H 2.19 1.83 -0.82
C 1.58 -1.47 1.41
N 0.71 -3.13 -3.32
C -1.06 0.99 -1.23
H -3.08 0.80 -1.10
H 1.12 -4.05 -3.31
N -0.09 1.14 2.45
H -1.29 -0.36 0.42
H -0.13 -3.09 -3.88
S -2.38 2.21 1.39
H -1.02 0.19 -1.97
C -0.67 1.56 1.19
S 0.41 -2.62 -1.78
O -0.97 -2.25 -1.71
H 2.52 -1.97 1.17
H 2.41 -1.46 -1.72

Structure: CN[C@@H]1SCNC[C@H]1[Si](C)(C)CS(N)(=O)=O

27
C13H9ClFNO2
C -1.86 -1.49 -0.98
C -3.25 -1.69 0.98
H 3.77 1.64 1.48
H -3.86 -2.27 -0.99
H -1.72 -1.63 -2.04
C 0.39 1.84 -0.38
H -0.56 1.89 -0.89
H 2.43 -1.29 -2.92
C 2.83 1.68 0.96
N 0.40 -0.56 -0.77
O 2.12 -0.71 -2.21
Cl -4.75 -2.14 1.70
C -3.07 -1.86 -0.39
H -0.24 -0.38 1.78
F 2.73 3.99 1.32
C -0.84 -0.97 -0.19
C -2.24 -1.16 1.76
C 2.17 2.88 0.81
C -1.03 -0.80 1.18
C 0.98 -1.29 -1.77
H 2.73 -0.43 0.54
O 0.55 -2.32 -2.23
H -2.39 -1.03 2.83
C 1.03 0.61 -0.24
H 0.48 3.95 0.06
C 2.24 0.53 0.43
C 0.95 2.99 0.16

Structure: O=C(O)N(c1ccc(F)cc1)c1ccc(Cl)cc1